Computed proton affinities of CC(=O)Oc1ccc(O)nn1 (gas phase, 298.15 K, ±0.5 kcal/mol)

ion formed               atom  proton affinity (kcal/mol)
CC(=O)Oc1ccc(O)n[nH+]1   N     222.4
CC(=O)Oc1ccc(O)[nH+]n1   N     215.4
CC(=[OH+])Oc1ccc(O)nn1   O     193.9
CC(=O)Oc1ccc([OH2+])nn1  O     168.5